Conformers, calculated (gas phase, atoms numbered as in the SMILES, hydrogens last, ±0.1 kcal/mol)

C[Si](C)(C)/C=C\[C@H]1C[C@H]1c1cccs1

conformer: shape, energy above the lowest (kcal/mol)
1: C1-Si2-C5-C6 177°; C5-C6-C7-C8 151°; C8-C9-C10-C11 -27°, 0.00
2: C1-Si2-C5-C6 -64°; C5-C6-C7-C8 152°; C8-C9-C10-C11 134°, 0.43
3: C1-Si2-C5-C6 11°; C5-C6-C7-C8 174°; C8-C9-C10-C11 -24°, 0.98
4: C1-Si2-C5-C6 -117°; C5-C6-C7-C8 144°; C8-C9-C10-C11 155°, 1.18
5: C1-Si2-C5-C6 -135°; C5-C6-C7-C8 -148°; C8-C9-C10-C11 29°, 1.60

Cc1ccc([C@H]2C[C@H]2/C=C/B(O)O)cc1

1: C4-C5-C6-C7 38°; C7-C8-C9-C10 -145°; C9-C10-B11-O12 -166°; C10-B11-O12-H27 -179°; C10-B11-O13-H28 5°, 0.00
2: C4-C5-C6-C7 -141°; C7-C8-C9-C10 -146°; C9-C10-B11-O12 -1°; C10-B11-O12-H27 180°; C10-B11-O13-H28 0°, 0.20
3: C4-C5-C6-C7 37°; C7-C8-C9-C10 -147°; C9-C10-B11-O12 -163°; C10-B11-O12-H27 2°; C10-B11-O13-H28 5°, 2.01

Cc1ccc([C@H]2C[C@@H]2/C=C/B(O)O)cc1

1: C4-C5-C6-C7 -31°; C7-C8-C9-C10 -23°; C9-C10-B11-O12 -179°; C10-B11-O12-H27 0°; C10-B11-O13-H28 -180°, 0.00
2: C4-C5-C6-C7 -145°; C7-C8-C9-C10 -80°; C9-C10-B11-O12 176°; C10-B11-O12-H27 -180°; C10-B11-O13-H28 -2°, 1.50
3: C4-C5-C6-C7 152°; C7-C8-C9-C10 -22°; C9-C10-B11-O12 -179°; C10-B11-O12-H27 -180°; C10-B11-O13-H28 -180°, 2.52
4: C4-C5-C6-C7 -31°; C7-C8-C9-C10 -30°; C9-C10-B11-O12 178°; C10-B11-O12-H27 180°; C10-B11-O13-H28 180°, 2.53

Cc1ccc([C@H]2C[C@H]2/C=C/CCO)cc1

1: C4-C5-C6-C7 19°; C7-C8-C9-C10 -5°; C9-C10-C11-C12 -103°; C10-C11-C12-O13 67°; C11-C12-O13-H31 -63°, 0.00
2: C4-C5-C6-C7 -142°; C7-C8-C9-C10 -147°; C9-C10-C11-C12 -106°; C10-C11-C12-O13 63°; C11-C12-O13-H31 -48°, 1.58
3: C4-C5-C6-C7 -152°; C7-C8-C9-C10 -21°; C9-C10-C11-C12 -20°; C10-C11-C12-O13 -65°; C11-C12-O13-H31 54°, 2.40
4: C4-C5-C6-C7 35°; C7-C8-C9-C10 -147°; C9-C10-C11-C12 -108°; C10-C11-C12-O13 -60°; C11-C12-O13-H31 69°, 3.15
5: C4-C5-C6-C7 -142°; C7-C8-C9-C10 -148°; C9-C10-C11-C12 -114°; C10-C11-C12-O13 -175°; C11-C12-O13-H31 -178°, 3.30

Cc1ccc([C@H]2C[C@H]2/C=C\CCO)cc1

1: C4-C5-C6-C7 15°; C7-C8-C9-C10 -162°; C9-C10-C11-C12 -96°; C10-C11-C12-O13 62°; C11-C12-O13-H31 -55°, 0.00
2: C4-C5-C6-C7 -145°; C7-C8-C9-C10 -147°; C9-C10-C11-C12 97°; C10-C11-C12-O13 -63°; C11-C12-O13-H31 52°, 0.82
3: C4-C5-C6-C7 24°; C7-C8-C9-C10 -44°; C9-C10-C11-C12 113°; C10-C11-C12-O13 -63°; C11-C12-O13-H31 57°, 1.38
4: C4-C5-C6-C7 24°; C7-C8-C9-C10 -170°; C9-C10-C11-C12 -70°; C10-C11-C12-O13 -55°; C11-C12-O13-H31 62°, 1.60
5: C4-C5-C6-C7 -136°; C7-C8-C9-C10 -160°; C9-C10-C11-C12 -99°; C10-C11-C12-O13 64°; C11-C12-O13-H31 59°, 2.62

Cc1ccc([C@H]2C[C@@H]2/C=C/CCO)cc1

1: C4-C5-C6-C7 -136°; C7-C8-C9-C10 -97°; C9-C10-C11-C12 -106°; C10-C11-C12-O13 64°; C11-C12-O13-H31 -48°, 0.00
2: C4-C5-C6-C7 61°; C7-C8-C9-C10 146°; C9-C10-C11-C12 122°; C10-C11-C12-O13 64°; C11-C12-O13-H31 -178°, 0.42
3: C4-C5-C6-C7 46°; C7-C8-C9-C10 -95°; C9-C10-C11-C12 -115°; C10-C11-C12-O13 -176°; C11-C12-O13-H31 -179°, 1.41
4: C4-C5-C6-C7 63°; C7-C8-C9-C10 21°; C9-C10-C11-C12 -15°; C10-C11-C12-O13 -65°; C11-C12-O13-H31 49°, 1.44
5: C4-C5-C6-C7 -135°; C7-C8-C9-C10 -94°; C9-C10-C11-C12 -123°; C10-C11-C12-O13 -61°; C11-C12-O13-H31 -65°, 1.60